Computed conformers of N#CC/C=C\B(O)O (gas phase, atoms numbered as in the SMILES, hydrogens last, ±0.1 kcal/mol):

conformer	shape	relative energy (kcal/mol)
1	C2-C3-C4-C5 128°; C4-C5-B6-O7 5°; C5-B6-O7-H13 -179°; C5-B6-O8-H14 1°	0.00
2	C2-C3-C4-C5 130°; C4-C5-B6-O7 4°; C5-B6-O7-H13 -179°; C5-B6-O8-H14 -180°	2.54
3	C2-C3-C4-C5 130°; C4-C5-B6-O7 43°; C5-B6-O7-H13 7°; C5-B6-O8-H14 -178°	2.76